## Vibrations (calculated, gas phase, harmonic)

### Cc1c(C#N)n[nH]c1NN, C5H7N5

Vibrational wavenumbers, cm⁻¹: 61, 90, 121, 134, 187, 247, 262, 322, 345, 448, 493, 525, 599, 618, 679, 704, 711, 721, 798, 965, 985, 1066, 1102, 1135, 1194, 1242, 1317, 1338, 1408, 1429, 1462, 1487, 1498, 1510, 1582, 1644, 1691, 2290, 3031, 3091, 3127, 3480, 3533, 3598, 3679
Zero-point energy: 82.8 kcal/mol
Entropy at 298.15 K (vibrations below 60 cm^-1 counted as 60): 407.4 J/(mol K)
Rotational constants (GHz): 3.181, 0.868, 0.690

### C[C@H](CCN(C)C)C(F)(F)F, C7H14F3N

Vibrational wavenumbers, cm⁻¹: 35, 61, 72, 101, 187, 199, 226, 256, 258, 296, 321, 346, 402, 407, 434, 464, 528, 570, 586, 673, 779, 813, 878, 930, 983, 1014, 1045, 1069, 1093, 1117, 1130, 1146, 1162, 1187, 1214, 1227, 1282, 1298, 1311, 1318, 1357, 1387, 1408, 1418, 1426, 1444, 1473, 1490, 1495, 1502, 1507, 1511, 1518, 1520, 1525, 2927, 2938, 2944, 3052, 3053, 3069, 3076, 3079, 3085, 3105, 3124, 3130, 3132, 3144
Zero-point energy: 133.3 kcal/mol
Entropy at 298.15 K (vibrations below 60 cm^-1 counted as 60): 456.7 J/(mol K)
Rotational constants (GHz): 2.055, 0.553, 0.518

### O=C(/C=C/F)CCO, C5H7FO2

Vibrational wavenumbers, cm⁻¹: 45, 93, 130, 179, 233, 270, 325, 441, 467, 524, 563, 695, 850, 889, 896, 968, 983, 1055, 1075, 1104, 1199, 1213, 1251, 1309, 1328, 1401, 1409, 1431, 1447, 1511, 1681, 1749, 3029, 3031, 3074, 3111, 3208, 3230, 3806
Zero-point energy: 73.2 kcal/mol
Entropy at 298.15 K (vibrations below 60 cm^-1 counted as 60): 381.1 J/(mol K)
Rotational constants (GHz): 6.911, 0.834, 0.776

### N#CCC[C@H](Cl)c1ccc(N)cc1, C10H11ClN2

Vibrational wavenumbers, cm⁻¹: 36, 42, 72, 94, 156, 172, 210, 238, 292, 330, 357, 370, 394, 414, 431, 529, 539, 579, 614, 647, 710, 743, 805, 832, 834, 844, 860, 884, 958, 975, 1014, 1031, 1043, 1088, 1103, 1146, 1198, 1200, 1231, 1235, 1277, 1311, 1327, 1358, 1361, 1372, 1392, 1475, 1476, 1491, 1560, 1634, 1657, 1675, 2294, 3062, 3068, 3098, 3115, 3123, 3171, 3172, 3186, 3188, 3571, 3675
Zero-point energy: 120.6 kcal/mol
Entropy at 298.15 K (vibrations below 60 cm^-1 counted as 60): 468.1 J/(mol K)
Rotational constants (GHz): 0.911, 0.486, 0.368

### C=NOC(=O)CC(C)C, C6H11NO2

Vibrational wavenumbers, cm⁻¹: 25, 65, 84, 119, 158, 231, 238, 262, 308, 356, 414, 431, 492, 581, 748, 798, 842, 885, 908, 935, 950, 983, 996, 1000, 1112, 1139, 1174, 1207, 1213, 1263, 1326, 1374, 1406, 1409, 1424, 1426, 1465, 1496, 1502, 1513, 1520, 1673, 1846, 3027, 3029, 3039, 3056, 3088, 3099, 3106, 3114, 3122, 3124, 3252
Zero-point energy: 104.9 kcal/mol
Entropy at 298.15 K (vibrations below 60 cm^-1 counted as 60): 421.7 J/(mol K)
Rotational constants (GHz): 4.312, 0.729, 0.693